Reaction enthalpies from bond strengths (computed, gas phase, 298.15 K, bond dissociation enthalpies in kJ/mol, ±3 kJ/mol)

CC(=O)c1ccc2ccc(C3CC3)cc2n1 + BrBr (bromine) → Brc1ccc2ccc(C3CC3)cc2n1 + CC(=O)Br
Broken: C-C in CC(=O)c1ccc2ccc(C3CC3)cc2n1 390, Br-Br in BrBr (bromine) 192
Formed: C-Br in Brc1ccc2ccc(C3CC3)cc2n1 322, C-Br in CC(=O)Br 290
ΔH = 582 - 612 = -30 kJ/mol